# Effects of one substituent, computed (gas phase, 298.15 K, ±1.9 kJ/mol)

## Bond dissociation enthalpy

substituent	molecule	product	bond dissociation enthalpy (kJ/mol)
phenyl	Sc1cc(-c2ccccc2)on1	Sc1[c]c(-c2ccccc2)on1 + [H]	508.1
ethyl	CCc1cc(S)no1	CCc1[c]c(S)no1 + [H]	509.1
aminomethyl	NCc1cc(S)no1	NCc1[c]c(S)no1 + [H]	509.2
methoxy	COc1cc(S)no1	COc1[c]c(S)no1 + [H]	511.4
ethynyl	C#Cc1cc(S)no1	C#Cc1[c]c(S)no1 + [H]	512.0
methoxycarbonyl	COC(=O)c1cc(S)no1	COC(=O)c1[c]c(S)no1 + [H]	514.1
acetyl	CC(=O)c1cc(S)no1	CC(=O)c1[c]c(S)no1 + [H]	514.3
carboxy	O=C(O)c1cc(S)no1	O=C(O)c1[c]c(S)no1 + [H]	514.4
cyano	N#Cc1cc(S)no1	N#Cc1[c]c(S)no1 + [H]	514.4
methylsulfonyl	CS(=O)(=O)c1cc(S)no1	CS(=O)(=O)c1[c]c(S)no1 + [H]	515.2
hydroxy	Oc1cc(S)no1	Oc1[c]c(S)no1 + [H]	515.7
nitro	O=[N+]([O-])c1cc(S)no1	O=[N+]([O-])c1[c]c(S)no1 + [H]	517.2

substituent	molecule	product	bond dissociation enthalpy (kJ/mol)
4-chlorophenyl	FC(Cc1ccccc1)c1ccc(Cl)cc1	[F] + Clc1ccc([CH]Cc2ccccc2)cc1	431.2
4-aminophenyl	Nc1ccc(C(F)Cc2ccccc2)cc1	Nc1ccc([CH]Cc2ccccc2)cc1 + [F]	431.5
4-fluorophenyl	Fc1ccc(C(F)Cc2ccccc2)cc1	Fc1ccc([CH]Cc2ccccc2)cc1 + [F]	433.2
chloro	FC(Cl)Cc1ccccc1	[F] + Cl[CH]Cc1ccccc1	469.0
H	FCCc1ccccc1	[F] + [CH2]Cc1ccccc1	474.9
isopropyl	CC(C)C(F)Cc1ccccc1	CC(C)[CH]Cc1ccccc1 + [F]	483.3
acetoxy	CC(=O)OC(F)Cc1ccccc1	CC(=O)O[CH]Cc1ccccc1 + [F]	492.4
phenoxy	FC(Cc1ccccc1)Oc1ccccc1	[F] + [CH](Cc1ccccc1)Oc1ccccc1	493.2
fluoro	FC(F)Cc1ccccc1	[F] + F[CH]Cc1ccccc1	508.5

## Proton affinity

substituent	molecule	product	proton affinity (kJ/mol)
fluoro	FC1CCN(F)C1	FC1CC[NH+](F)C1	851.8
H	FN1CCCC1	F[NH+]1CCCC1	872.6
formyl	O=CC1CCN(F)C1	O=CC1CC[NH+](F)C1	875.5
methylthio	CSC1CCN(F)C1	CSC1CC[NH+](F)C1	877.9
carboxy	O=C(O)C1CCN(F)C1	O=C(O)C1CC[NH+](F)C1	880.7
phenyl	FN1CCC(c2ccccc2)C1	F[NH+]1CCC(c2ccccc2)C1	881.8
methoxy	COC1CCN(F)C1	COC1CC[NH+](F)C1	882.6
isopropyl	CC(C)C1CCN(F)C1	CC(C)C1CC[NH+](F)C1	884.9
methoxycarbonyl	COC(=O)C1CCN(F)C1	COC(=O)C1CC[NH+](F)C1	893.9
amino	NC1CCN(F)C1	NC1CC[NH+](F)C1	894.8
acetoxy	CC(=O)OC1CCN(F)C1	CC(=O)OC1CC[NH+](F)C1	896.4
aminomethyl	NCC1CCN(F)C1	NCC1CC[NH+](F)C1	928.8